## Computed deprotonation enthalpies (gas phase, 298.15 K, ±0.5 kcal/mol)

### CSN1CCC(C=O)C1

ion formed	atom	deprotonation enthalpy (kcal/mol)
CSN1CC[C-](C=O)C1	C	358.5

### CSN1CCC(CO)C1

ion formed	atom	deprotonation enthalpy (kcal/mol)
CSN1CCC(C[O-])C1	O	365.5

### CSN1CCC(N)C1

ion formed	atom	deprotonation enthalpy (kcal/mol)
CSN1CCC([NH-])C1	N	388.7